# Calculated reaction enthalpies from bond strengths (isolated molecules, 298.15 K, bond dissociation enthalpies in kcal/mol, ±0.7 kcal/mol)

FC(F)(F)c1ccnc(Cc2ccccc2)c1 + methane, C -> CC(F)(F)F + 2-benzylpyridine, c1ccc(Cc2ccccn2)cc1
Broken: C-C in FC(F)(F)c1ccnc(Cc2ccccc2)c1 108.5, C-H in methane, C 104.7
Formed: C-C in CC(F)(F)F 102.9, C-H in 2-benzylpyridine, c1ccc(Cc2ccccn2)cc1 111.8
ΔH = 213.2 - 214.7 = -1.5 kcal/mol